**Bond lengths and angles, calculated (gas phase, atoms numbered as in the SMILES, hydrogens last)**

COC(=O)c1ccc(C(=O)[C@@H]2C[C@@](Cl)(O[C@@H](C)Br)CN2)cc1:

bond: length (Å)
C1-O2: 1.433
O2-C3: 1.340
C3=O4: 1.206
C3-C5: 1.489
C5:C6: 1.395
C6:C7: 1.386
C7:C8: 1.396
C8-C9: 1.495
C9=O10: 1.213
C9-C11: 1.522
C11-C12: 1.552
C12-C13: 1.520
C13-Cl14: 1.819
C13-O15: 1.393
O15-C16: 1.389
C16-C17: 1.503
C16-Br18: 1.983
C13-C19: 1.532
C19-N20: 1.454
C8:C21: 1.397
C21:C22: 1.387
C22:C5: 1.392
N20-C11: 1.463
C1-H23: 1.086
C1-H24: 1.087
C1-H25: 1.083
C6-H26: 1.079
C7-H27: 1.080
C11-H28: 1.093
C12-H29: 1.090
C12-H30: 1.087
C16-H31: 1.086
C17-H32: 1.089
C17-H33: 1.086
C17-H34: 1.087
C19-H35: 1.086
C19-H36: 1.092
N20-H37: 1.015
C21-H38: 1.080
C22-H39: 1.080

angle: value (degrees)
C1-O2-C3: 114.2
O2-C3-O4: 123.5
O2-C3-C5: 112.4
O4-C3-C5: 124.0
C3-C5-C6: 122.2
C3-C5-C22: 117.6
C6-C5-C22: 120.2
C5-C6-C7: 119.7
C6-C7-C8: 120.4
C7-C8-C9: 118.0
C7-C8-C21: 119.5
C9-C8-C21: 122.4
C8-C9-O10: 120.9
C8-C9-C11: 118.4

COC(=O)c1ccc(C(=O)[C@@H]2C[C@](Cl)(O[C@H](C)Br)CN2)cc1:

bond: length (Å)
C1-O2: 1.433
O2-C3: 1.341
C3=O4: 1.206
C3-C5: 1.489
C5:C6: 1.395
C6:C7: 1.385
C7:C8: 1.397
C8-C9: 1.495
C9=O10: 1.212
C9-C11: 1.522
C11-C12: 1.555
C12-C13: 1.517
C13-Cl14: 1.804
C13-O15: 1.400
O15-C16: 1.391
C16-C17: 1.503
C16-Br18: 1.982
C13-C19: 1.527
C19-N20: 1.454
C8:C21: 1.396
C21:C22: 1.389
C22:C5: 1.393
N20-C11: 1.465
C1-H23: 1.087
C1-H24: 1.086
C1-H25: 1.083
C6-H26: 1.080
C7-H27: 1.080
C11-H28: 1.093
C12-H29: 1.087
C12-H30: 1.087
C16-H31: 1.087
C17-H32: 1.086
C17-H33: 1.087
C17-H34: 1.090
C19-H35: 1.087
C19-H36: 1.091
N20-H37: 1.016
C21-H38: 1.080
C22-H39: 1.079

angle: value (degrees)
C1-O2-C3: 114.2
O2-C3-O4: 123.5
O2-C3-C5: 112.4
O4-C3-C5: 124.1
C3-C5-C6: 117.9
C3-C5-C22: 122.0
C6-C5-C22: 120.2
C5-C6-C7: 119.9
C6-C7-C8: 120.3
C7-C8-C9: 118.0
C7-C8-C21: 119.5
C9-C8-C21: 122.5
C8-C9-O10: 120.8
C8-C9-C11: 118.5

COC(=O)c1ccc(C(=O)N[C@@H]2CCOCN2)c(CO)c1:

bond: length (Å)
C1-O2: 1.432
O2-C3: 1.340
C3=O4: 1.206
C3-C5: 1.489
C5:C6: 1.391
C6:C7: 1.386
C7:C8: 1.396
C8-C9: 1.496
C9=O10: 1.228
C9-N11: 1.350
N11-C12: 1.450
C12-C13: 1.523
C13-C14: 1.522
C14-O15: 1.421
O15-C16: 1.414
C16-N17: 1.446
C8:C18: 1.403
C18-C19: 1.511
C19-O20: 1.411
C18:C21: 1.391
C21:C5: 1.393
N17-C12: 1.457
C1-H22: 1.087
C1-H23: 1.083
C1-H24: 1.086
C6-H25: 1.080
C7-H26: 1.082
N11-H27: 1.005
C12-H28: 1.094
C13-H29: 1.092
C13-H30: 1.089
C14-H31: 1.097
C14-H32: 1.087
C16-H33: 1.095
C16-H34: 1.086
N17-H35: 1.017
C19-H36: 1.089
C19-H37: 1.094
O20-H38: 0.967
C21-H39: 1.080

angle: value (degrees)
C1-O2-C3: 114.3
O2-C3-O4: 123.5
O2-C3-C5: 112.4
O4-C3-C5: 124.0
C3-C5-C6: 117.8
C3-C5-C21: 122.2
C6-C5-C21: 120.0
C5-C6-C7: 119.5
C6-C7-C8: 120.7
C7-C8-C9: 119.6
C7-C8-C18: 120.2
C9-C8-C18: 120.2
C8-C9-O10: 122.7
C8-C9-N11: 115.8